# Computed electron affinities of radicals (isolated molecules, 298.15 K, from a machine-learned potential, ±0.5 kcal/mol)

| radical | anion | electron affinity (kcal/mol) |
| --- | --- | --- |
| [NH]c1ccc2ccc(Br)nc2c1 | [NH-]c1ccc2ccc(Br)nc2c1 | 55.3 |